Distorted molecules: computed forces (hartree/bohr, ±0.00018) and positions (bohr); atoms in the order of the SMILES, hydrogens last

C[C@@H]1CC[C@@H](Br)CC1

Energy above the relaxed shape: 0.3049 hartree

21
forces, positions
C -0.0135 -0.0769 -0.1190 -2.991 -3.029 1.312
C 0.1536 -0.1319 0.1069 -1.033 -1.187 0.978
C -0.0580 0.2023 0.0091 -1.909 1.042 0.474
C -0.0298 0.0231 -0.2230 0.029 3.245 0.915
C 0.0399 0.0129 -0.0684 2.067 2.491 -1.177
Br -0.0209 -0.0177 0.0132 5.080 5.268 -1.747
C -0.1020 0.1316 0.0282 3.454 -0.339 -0.770
C 0.0931 -0.0989 0.2404 1.130 -1.715 -1.006
H 0.0239 -0.0345 0.0112 -2.278 -4.839 1.589
H 0.0273 0.0301 0.0500 -4.094 -3.669 -0.781
H -0.0485 0.0285 0.0487 -4.444 -2.983 2.528
H -0.0401 0.0035 -0.0556 0.320 -1.213 3.154
H 0.0005 0.0274 -0.0176 -2.927 0.750 -1.273
H -0.0336 -0.0149 0.0128 -3.187 1.871 1.795
H 0.0344 0.0083 0.0943 1.046 3.301 2.454
H 0.0204 -0.0492 0.0500 -0.787 5.205 -0.158
H -0.0005 -0.0062 0.0732 1.542 2.653 -3.503
H 0.0682 -0.0157 -0.0695 4.799 -0.398 -2.030
H 0.0142 -0.0172 0.0351 4.125 0.052 1.038
H -0.0406 0.0416 -0.0220 2.149 -3.869 -0.236
H -0.0878 -0.0461 -0.1980 0.307 -2.205 -2.409

C[S@](=O)/C=C/C=C\C=C\C#N

Energy above the relaxed shape: 0.0428 hartree

20
forces, positions
C -0.0022 0.0054 0.0043 5.746 -1.794 4.640
S -0.0569 0.0685 0.0353 5.501 0.639 2.275
O 0.0614 -0.0823 -0.0403 3.495 3.016 3.525
C -0.0040 0.0073 0.0006 3.674 -1.151 0.112
C -0.0018 0.0006 -0.0005 1.354 -0.341 -0.492
C 0.0006 -0.0016 -0.0006 -0.233 -1.599 -2.328
C 0.0009 0.0002 0.0007 -2.597 -0.886 -2.982
C -0.0006 0.0002 -0.0004 -3.944 1.253 -1.954
C 0.0001 -0.0003 0.0000 -6.296 1.854 -2.715
C -0.0004 0.0005 0.0001 -7.634 3.961 -1.698
N 0.0003 -0.0006 -0.0004 -8.750 5.665 -0.891
H 0.0006 0.0002 -0.0001 3.851 -2.277 5.270
H -0.0003 -0.0003 0.0002 6.849 -1.006 6.182
H -0.0001 0.0010 -0.0017 6.711 -3.427 3.840
H 0.0014 0.0001 0.0014 4.587 -2.768 -0.748
H 0.0009 0.0006 0.0009 0.686 1.336 0.477
H -0.0003 0.0001 -0.0001 0.560 -3.251 -3.244
H 0.0000 -0.0001 -0.0002 -3.588 -1.993 -4.389
H 0.0003 0.0003 0.0005 -3.046 2.411 -0.531
H 0.0001 0.0002 0.0003 -7.265 0.749 -4.137

CC(C)[SiH2]CB(O)O

Energy above the relaxed shape: 0.0081 hartree

21
forces, positions
C 0.0205 -0.0245 0.0045 -3.007 3.869 -0.836
C -0.0219 -0.0082 -0.0257 -1.690 1.377 0.027
C -0.0070 0.0468 0.0173 -3.694 -0.832 0.036
Si -0.0072 0.0206 0.0123 1.047 0.522 -2.136
C -0.0017 -0.0138 0.0114 2.715 -2.320 -1.016
B 0.0019 0.0121 -0.0173 3.798 -2.064 1.756
O -0.0100 -0.0086 -0.0054 6.125 -0.955 2.088
O -0.0249 -0.0112 0.0124 2.441 -2.680 3.837
H 0.0058 0.0105 -0.0029 -1.658 5.381 -0.807
H -0.0045 0.0024 -0.0098 -3.725 3.613 -2.718
H -0.0131 0.0025 0.0093 -4.523 4.352 0.400
H 0.0041 -0.0010 0.0121 -0.976 1.658 1.907
H 0.0068 -0.0242 0.0046 -2.865 -2.496 0.756
H 0.0017 -0.0026 -0.0028 -4.512 -1.118 -1.821
H 0.0113 -0.0071 -0.0120 -5.261 -0.272 1.354
H -0.0009 -0.0043 -0.0038 2.783 2.746 -2.077
H 0.0000 -0.0006 -0.0039 0.019 0.159 -4.693
H 0.0055 -0.0026 -0.0044 4.224 -2.690 -2.340
H 0.0049 0.0039 -0.0013 1.364 -3.906 -1.110
H 0.0021 0.0011 0.0066 6.534 -0.824 3.837
H 0.0269 0.0091 -0.0012 0.716 -3.329 3.586

C=CCc1ccc(C2CC2)s1

Energy above the relaxed shape: 0.3187 hartree

23
forces, positions
C 0.0330 -0.0610 0.1009 3.903 -6.437 2.997
C 0.0366 0.0691 -0.1462 3.476 -5.234 0.979
C 0.0925 -0.1093 0.1400 4.772 -2.481 0.129
C -0.2191 0.2259 -0.0796 2.899 -0.959 -0.206
C 0.1018 -0.0763 -0.0175 2.329 1.004 -2.212
C -0.0166 0.0484 -0.0658 0.251 2.575 -2.001
C 0.3899 -0.2289 -0.0815 -1.431 2.396 -0.089
C -0.3319 0.1889 0.1851 -3.303 3.466 0.399
C 0.0202 0.1109 -0.0893 -5.439 4.225 -1.147
C -0.0727 -0.1671 -0.0100 -5.861 2.307 0.448
S -0.0153 -0.0183 0.0365 0.200 -0.199 1.681
H 0.0191 0.0305 0.0033 2.960 -8.373 3.217
H -0.0477 -0.0140 -0.0365 5.442 -5.769 4.549
H -0.0089 0.0034 0.0485 2.824 -5.961 -0.990
H -0.0210 -0.0247 -0.0335 5.989 -1.671 1.895
H 0.0351 -0.0164 -0.0435 5.948 -2.346 -1.395
H -0.0484 0.0135 0.0431 3.888 0.897 -3.947
H 0.0170 -0.0253 0.0224 -0.275 4.025 -3.552
H 0.0291 0.0102 0.0085 -3.633 4.508 2.150
H -0.0064 -0.0351 -0.0486 -4.708 4.373 -2.963
H -0.0165 0.0247 0.0281 -6.076 6.100 -1.073
H 0.0143 0.0339 0.0229 -6.081 0.368 -0.636
H 0.0156 0.0171 0.0128 -7.413 2.189 1.790